Calculated positions (Å), relaxed molecules. Atoms in the order of the SMILES, hydrogens last

CP(C)C(=C=O)COc1ccccc1

atom x y z
C1 -0.961 2.108 0.388
P2 -0.952 1.979 -1.444
C3 -2.762 1.986 -1.750
C4 -0.551 0.214 -1.687
C5 -1.511 -0.657 -1.479
O6 -2.416 -1.371 -1.319
C7 0.868 -0.185 -1.971
O8 1.736 0.092 -0.876
C9 1.590 -0.646 0.262
C10 0.892 -1.848 0.343
C11 0.829 -2.522 1.562
C12 1.450 -2.013 2.691
C13 2.149 -0.811 2.600
C14 2.217 -0.128 1.396
H15 -1.648 1.395 0.845
H16 0.044 1.922 0.763
H17 -1.252 3.122 0.671
H18 -2.958 1.798 -2.804
H19 -3.138 2.979 -1.505
H20 -3.304 1.255 -1.148
H21 0.941 -1.232 -2.268
H22 1.262 0.430 -2.776
H23 0.407 -2.277 -0.520
H24 0.285 -3.455 1.615
H25 1.393 -2.542 3.632
H26 2.640 -0.402 3.472
H27 2.754 0.805 1.307

CSNC(=O)NCc1ccccc1

atom x y z
C1 -0.571 1.687 -2.286
S2 -0.392 3.172 -1.278
N3 -1.385 2.839 0.034
C4 -1.100 1.895 1.023
O5 -1.996 1.430 1.703
N6 0.217 1.593 1.171
C7 0.602 0.394 1.896
C8 0.602 -0.823 1.006
C9 1.790 -1.313 0.469
C10 1.781 -2.394 -0.407
C11 0.577 -2.994 -0.756
C12 -0.616 -2.512 -0.220
C13 -0.605 -1.434 0.656
H14 -1.597 1.579 -2.632
H15 -0.263 0.803 -1.730
H16 0.086 1.821 -3.145
H17 -2.377 2.974 -0.080
H18 0.836 1.937 0.455
H19 1.593 0.553 2.318
H20 -0.106 0.277 2.712
H21 2.730 -0.848 0.741
H22 2.710 -2.767 -0.815
H23 0.566 -3.835 -1.434
H24 -1.554 -2.982 -0.481
H25 -1.528 -1.054 1.072

N[C@@H](C=O)C[C@@H]1CO1

atom x y z
N1 1.178 1.052 -1.239
C2 -0.152 0.568 -0.926
C3 -0.955 0.130 -2.133
O4 -0.496 0.035 -3.245
C5 -0.073 -0.614 0.046
C6 0.437 -0.172 1.385
C7 -0.074 -0.754 2.622
O8 -0.515 0.538 2.185
H9 1.125 1.976 -1.646
H10 1.580 0.462 -1.959
H11 -0.719 1.361 -0.429
H12 -2.009 -0.137 -1.933
H13 -1.060 -1.064 0.176
H14 0.592 -1.372 -0.374
H15 1.425 0.270 1.386
H16 0.540 -0.747 3.514
H17 -0.826 -1.531 2.568

CC(=O)C[C@@H](Br)CN

atom x y z
C1 2.106 1.685 -0.022
C2 0.635 1.369 -0.012
O3 -0.158 2.000 0.652
C4 0.206 0.213 -0.894
C5 -1.206 -0.247 -0.607
Br6 -1.719 -1.545 -1.994
C7 -1.388 -0.892 0.755
N8 -0.422 -1.963 0.965
H9 2.638 0.886 0.496
H10 2.485 1.717 -1.043
H11 2.288 2.630 0.480
H12 0.294 0.550 -1.929
H13 0.905 -0.614 -0.765
H14 -1.914 0.566 -0.725
H15 -1.206 -0.112 1.496
H16 -2.432 -1.205 0.850
H17 -0.464 -2.285 1.921
H18 -0.651 -2.754 0.376